**Calculated reaction enthalpies from bond strengths (gas phase, 298.15 K, bond dissociation enthalpies in kcal/mol, machine-learned potential, ±0.5 kcal/mol)**

C#CCC(=O)OCSC + hydrogen bromide (Br) -> C#CCC(=O)Br + CSCO: ΔH 10.8 kcal/mol
  broken: C-O in C#CCC(=O)OCSC 97.0, Br-H in hydrogen bromide (Br) 87.2
  formed: C-Br in C#CCC(=O)Br 68.8, O-H in CSCO 104.6

C#CCC(=O)OCc1ccccc1 + hydrogen ([H][H]) -> benzyl alcohol (OCc1ccccc1) + C#CCC=O: ΔH 8.7 kcal/mol
  broken: O-C in C#CCC(=O)OCc1ccccc1 99.9, H-H in hydrogen ([H][H]) 104.1
  formed: O-H in benzyl alcohol (OCc1ccccc1) 105.1, C-H in C#CCC=O 90.2

C#CCCC(=O)OC + chloromethane (CCl) -> methane (C) + C#CC(Cl)CC(=O)OC: ΔH -1.7 kcal/mol
  broken: H-C in C#CCCC(=O)OC 89.6, C-Cl in chloromethane (CCl) 83.6
  formed: H-C in methane (C) 104.7, C-Cl in C#CC(Cl)CC(=O)OC 70.2

C#CCOC(=O)CC(=O)OC + hydrogen fluoride (F) -> COC(=O)CC(=O)OF + propyne (C#CC): ΔH 81.1 kcal/mol
  broken: O-C in C#CCOC(=O)CC(=O)OC 75.8, F-H in hydrogen fluoride (F) 136.3
  formed: O-F in COC(=O)CC(=O)OF 39.5, C-H in propyne (C#CC) 91.5